## Computed vibrations (gas phase, harmonic)

### N#C[C@H]1C[C@@H](CN)CO1, C6H10N2O

Harmonic vibrations (cm^-1): 47, 115, 144, 174, 227, 246, 299, 384, 458, 483, 567, 671, 759, 817, 843, 870, 932, 955, 981, 988, 1047, 1057, 1100, 1120, 1141, 1175, 1240, 1259, 1274, 1310, 1326, 1350, 1356, 1370, 1400, 1433, 1496, 1515, 1528, 1661, 2283, 2989, 3044, 3054, 3074, 3079, 3116, 3133, 3149, 3507, 3595
Zero-point energy: 4.410 eV
Entropy at 298.15 K (vibrations below 60 cm^-1 counted as 60): 386.9 J/(mol K)
Rotational constants (GHz): 2.471, 1.254, 1.078

### O=C(Nc1ccnc2nn[nH]c12)[C@H]1NCC[C@H]2NCC[C@]21F, C13H16FN7O

Harmonic vibrations (cm^-1): 18, 31, 60, 80, 94, 108, 160, 196, 208, 215, 228, 241, 289, 301, 308, 326, 377, 386, 443, 457, 494, 506, 538, 568, 579, 582, 598, 627, 632, 645, 697, 719, 721, 757, 780, 795, 799, 814, 837, 842, 853, 893, 917, 934, 958, 970, 971, 989, 1006, 1014, 1029, 1066, 1067, 1091, 1112, 1126, 1133, 1144, 1172, 1176, 1210, 1227, 1230, 1241, 1258, 1273, 1282, 1288, 1305, 1311, 1331, 1344, 1344, 1347, 1368, 1385, 1388, 1396, 1404, 1407, 1447, 1451, 1476, 1480, 1489, 1510, 1537, 1540, 1588, 1624, 1674, 1750, 2908, 2947, 3007, 3047, 3056, 3079, 3098, 3100, 3103, 3135, 3175, 3190, 3543, 3561, 3564, 3618
Zero-point energy: 8.351 eV
Entropy at 298.15 K (vibrations below 60 cm^-1 counted as 60): 556.4 J/(mol K)
Rotational constants (GHz): 0.676, 0.156, 0.138

### O=C(Nc1ccnc2nn[nH]c12)[C@H]1NCC[C@H]2NCC[C@@]21F, C13H16FN7O

Harmonic vibrations (cm^-1): 20, 30, 65, 81, 102, 108, 171, 178, 203, 216, 227, 235, 258, 288, 304, 330, 345, 413, 422, 471, 506, 522, 544, 577, 581, 585, 609, 625, 648, 688, 703, 739, 762, 767, 780, 784, 800, 823, 841, 861, 892, 904, 924, 928, 947, 969, 970, 986, 1001, 1007, 1045, 1056, 1063, 1088, 1101, 1120, 1136, 1146, 1147, 1169, 1212, 1221, 1230, 1256, 1267, 1272, 1281, 1293, 1303, 1305, 1337, 1343, 1351, 1355, 1365, 1376, 1385, 1389, 1395, 1414, 1446, 1477, 1480, 1489, 1500, 1509, 1518, 1535, 1575, 1623, 1668, 1755, 2987, 3030, 3040, 3047, 3065, 3085, 3102, 3109, 3125, 3155, 3173, 3189, 3471, 3508, 3510, 3606
Zero-point energy: 8.365 eV
Entropy at 298.15 K (vibrations below 60 cm^-1 counted as 60): 556.1 J/(mol K)
Rotational constants (GHz): 0.710, 0.148, 0.127

### NCCNC(=O)c1cccc(CN)c1, C10H15N3O

Harmonic vibrations (cm^-1): 20, 30, 58, 75, 86, 127, 160, 185, 238, 262, 279, 287, 321, 341, 377, 421, 478, 511, 528, 586, 622, 678, 714, 764, 793, 824, 830, 879, 896, 923, 928, 935, 947, 974, 996, 1017, 1019, 1097, 1106, 1110, 1122, 1157, 1170, 1189, 1199, 1230, 1273, 1314, 1320, 1332, 1344, 1374, 1392, 1397, 1433, 1469, 1498, 1514, 1517, 1519, 1548, 1632, 1655, 1661, 1667, 1725, 3007, 3016, 3053, 3088, 3101, 3116, 3168, 3183, 3184, 3201, 3491, 3505, 3574, 3593, 3618
Zero-point energy: 6.755 eV
Entropy at 298.15 K (vibrations below 60 cm^-1 counted as 60): 502.2 J/(mol K)
Rotational constants (GHz): 1.643, 0.295, 0.259